## Bond dissociation enthalpy by substituent, computed (isolated molecules, 298.15 K, machine-learned potential, ±0.5 kcal/mol)

substituent: molecule; product; bond dissociation enthalpy (kcal/mol)
2-furyl: COC(CCN)(OC)c1ccco1; [CH2]OC(CCN)(OC)c1ccco1 + [H]; 95.7
H: COC(CCN)OC; [CH2]OC(CCN)OC + [H]; 96.3
propynyl: CC#CC(CCN)(OC)OC; [CH2]OC(C#CC)(CCN)OC + [H]; 96.4
amino: COC(N)(CCN)OC; [CH2]OC(N)(CCN)OC + [H]; 96.9
oxiranyl: COC(CCN)(OC)C1CO1; [CH2]OC(CCN)(OC)C1CO1 + [H]; 97.1
bromo: COC(Br)(CCN)OC; [CH2]OC(Br)(CCN)OC + [H]; 99.2